Geometry and vibrations (calculated, isolated molecules, Å, at the energy minimum)

**CO[C@H]1CC[C@H]2S[C@@H](SCN)O[C@H]2O1, C8H15NO3S2**

29
C8H15NO3S2
N -1.089 -1.208 3.507
H -0.249 -0.054 -3.739
H -0.149 -0.886 3.697
H 2.126 3.011 0.729
H -0.545 1.536 -3.072
H -0.516 -3.205 3.411
H 0.784 2.303 -1.016
S -1.018 -1.829 -1.548
H -2.215 0.175 -2.099
C 2.559 2.011 0.816
H -1.512 -0.506 2.913
H -1.419 1.526 -0.303
O 0.374 0.553 -0.024
H 1.620 -0.409 -2.121
C -0.978 0.527 -0.395
C 1.211 0.589 -2.272
C -0.209 0.527 -2.818
H 3.615 2.094 1.051
C 1.194 1.280 -0.932
C -1.038 -2.468 2.806
O 2.473 1.320 -0.419
C -1.191 -0.041 -1.797
H 2.046 1.464 1.606
C -1.452 -1.673 0.217
H -2.401 -2.162 0.428
O -1.660 -0.295 0.498
H 1.862 1.134 -2.954
H -2.051 -2.832 2.637
S -0.173 -2.483 1.194

Harmonic vibrations (cm^-1): 28, 51, 64, 95, 108, 158, 168, 183, 187, 239, 250, 296, 327, 337, 388, 415, 428, 460, 520, 535, 581, 615, 662, 675, 739, 793, 828, 854, 888, 908, 914, 940, 960, 969, 1036, 1064, 1082, 1104, 1122, 1132, 1155, 1157, 1184, 1192, 1207, 1224, 1232, 1255, 1276, 1306, 1329, 1337, 1348, 1358, 1370, 1391, 1398, 1414, 1432, 1470, 1479, 1487, 1497, 1499, 1521, 1682, 2900, 3013, 3015, 3028, 3060, 3070, 3074, 3083, 3094, 3101, 3123, 3127, 3154, 3504, 3584
Zero-point energy: 150.4 kcal/mol
Entropy at 298.15 K (vibrations below 60 cm^-1 counted as 60): 505.3 J/(mol K)
Rotational constants (GHz): 0.742, 0.451, 0.334

**CO[C@H]1CC[C@H]2S[C@@H](SCN)O[C@@H]2O1, C8H15NO3S2**

29
C8H15NO3S2
H 1.659 1.984 -0.983
S 0.491 1.793 1.819
O 1.075 -0.171 -2.624
C -0.822 0.490 1.879
C 1.828 -0.787 -1.622
N -3.562 -0.135 3.189
C 2.892 0.206 -1.172
H 0.586 -1.941 -3.584
H 2.124 0.093 1.370
H 3.615 -0.337 -0.562
H -3.993 0.701 3.558
H 2.277 -1.709 -1.999
O 1.008 -1.232 -0.545
S -2.333 1.227 1.214
C 1.491 0.732 0.753
C 2.305 1.366 -0.359
H -3.119 -1.022 1.361
H -4.419 0.170 1.231
H -4.119 -0.929 3.477
H 3.407 0.572 -2.058
H -0.169 0.453 -0.583
H -1.019 0.162 2.894
O -0.372 -0.626 1.153
H 3.104 1.996 0.029
C 0.436 -0.143 0.112
C -3.481 -0.068 1.740
H -0.348 -0.491 -4.018
C 0.110 -1.036 -3.199
H -0.651 -1.319 -2.473

Harmonic vibrations (cm^-1): 36, 53, 63, 99, 110, 138, 160, 189, 221, 236, 257, 288, 308, 360, 372, 410, 423, 426, 495, 555, 584, 587, 696, 718, 739, 792, 807, 829, 879, 904, 928, 949, 982, 1001, 1047, 1076, 1091, 1108, 1120, 1129, 1135, 1149, 1179, 1188, 1191, 1194, 1228, 1243, 1276, 1294, 1330, 1350, 1367, 1373, 1382, 1395, 1396, 1406, 1432, 1480, 1482, 1498, 1502, 1506, 1520, 1646, 3007, 3017, 3019, 3041, 3058, 3060, 3066, 3094, 3100, 3110, 3119, 3139, 3154, 3502, 3596
Zero-point energy: 150.7 kcal/mol
Entropy at 298.15 K (vibrations below 60 cm^-1 counted as 60): 506.4 J/(mol K)
Rotational constants (GHz): 0.948, 0.347, 0.289

**CO[C@H]1CC[C@H]2SCC[C@@H]21, C8H14OS**

24
C8H14OS
H 1.692 -0.372 3.631
C -0.834 1.815 -0.582
S -0.509 0.229 -3.019
H -1.752 2.381 -0.726
H 0.389 0.805 3.375
H -0.844 -0.731 1.220
C -0.056 -0.035 0.901
C 0.289 -0.266 -0.553
H -0.504 -2.210 -0.983
H -1.784 -0.053 -1.017
C -0.844 0.453 -1.257
H 0.043 -2.120 -3.322
H -1.514 1.510 1.485
C -0.596 1.429 0.905
H 1.262 -2.193 -0.894
C 0.455 -1.318 -2.716
C 0.773 -0.177 3.086
H 1.481 -1.136 -3.029
H 0.030 -0.935 3.350
H 1.210 0.294 -0.755
H -0.005 2.407 -0.969
C 0.389 -1.624 -1.210
H 0.146 2.079 1.368
O 1.082 -0.230 1.711

Harmonic vibrations (cm^-1): 67, 104, 117, 139, 192, 238, 283, 317, 389, 439, 477, 525, 563, 599, 686, 774, 816, 849, 922, 928, 969, 974, 1002, 1030, 1034, 1084, 1102, 1126, 1158, 1172, 1186, 1198, 1200, 1220, 1244, 1265, 1276, 1292, 1308, 1316, 1335, 1345, 1360, 1383, 1435, 1480, 1489, 1492, 1502, 1507, 1513, 1517, 2970, 2997, 3007, 3021, 3045, 3054, 3059, 3066, 3072, 3105, 3106, 3124, 3130, 3140
Zero-point energy: 132.7 kcal/mol
Entropy at 298.15 K (vibrations below 60 cm^-1 counted as 60): 410.9 J/(mol K)
Rotational constants (GHz): 2.313, 0.756, 0.600

**CO[C@H]1CC[C@@H]2SCC[C@@H]12, C8H14OS**

24
C8H14OS
C -0.427 -1.698 0.654
H -2.535 -0.823 -2.624
H -2.472 -1.931 -1.241
C -2.438 -0.880 -1.544
H 0.255 0.708 1.589
H 1.657 -2.403 0.423
H 0.333 1.879 -1.214
H -3.278 -0.356 -1.077
H 2.347 2.964 -0.488
C -0.964 -0.312 0.194
H -0.273 2.720 0.217
H -0.670 -2.442 -0.103
S 2.834 0.777 0.459
C 1.393 -0.249 0.089
C 0.206 0.605 0.498
C 1.867 2.340 0.261
H -0.895 -2.016 1.585
H -1.877 -0.027 0.728
C 1.114 -1.550 0.822
C 0.427 1.962 -0.132
O -1.215 -0.273 -1.200
H 1.889 2.863 1.215
H 1.379 -1.439 1.874
H 1.346 -0.420 -0.988

Harmonic vibrations (cm^-1): 73, 108, 116, 128, 191, 230, 321, 331, 344, 419, 476, 546, 571, 674, 733, 786, 821, 846, 886, 913, 945, 973, 988, 999, 1038, 1085, 1099, 1129, 1137, 1160, 1187, 1194, 1199, 1226, 1237, 1272, 1279, 1294, 1306, 1309, 1328, 1352, 1367, 1396, 1414, 1479, 1482, 1494, 1502, 1510, 1510, 1518, 2997, 3000, 3014, 3052, 3053, 3060, 3061, 3067, 3071, 3107, 3110, 3124, 3130, 3139
Zero-point energy: 132.8 kcal/mol
Entropy at 298.15 K (vibrations below 60 cm^-1 counted as 60): 409.8 J/(mol K)
Rotational constants (GHz): 2.136, 0.822, 0.661

**CO[C@H]1CC[C@H]2SCC[C@H]2C1, C9H16OS**

27
C9H16OS
H -0.426 -1.238 -0.804
C 0.217 -1.009 0.049
H 0.016 -0.402 2.100
H -1.566 -2.396 1.562
C -0.615 -0.464 1.208
H -0.703 2.791 -0.051
H 1.957 0.207 0.396
C 0.585 1.265 -0.879
H -1.543 1.361 1.852
O 1.981 -0.656 -1.470
H -3.845 -1.307 0.632
H 3.844 0.041 -0.895
C -0.187 1.888 0.278
H 3.052 0.988 -2.174
C -1.834 -1.342 1.481
S -2.648 0.638 -0.143
H 0.518 2.199 1.055
C 1.262 -0.021 -0.427
H 0.703 -1.938 0.350
H 3.691 -0.624 -2.536
H -2.584 -1.740 -0.526
H -2.297 -1.037 2.421
C -1.183 0.927 0.918
H 1.317 1.981 -1.252
C -2.818 -1.114 0.333
H -0.093 1.022 -1.700
C 3.199 -0.020 -1.778

Harmonic vibrations (cm^-1): 62, 91, 119, 169, 194, 222, 269, 304, 324, 387, 411, 466, 501, 510, 590, 625, 706, 725, 801, 851, 880, 910, 934, 944, 960, 995, 1022, 1064, 1070, 1090, 1106, 1122, 1148, 1160, 1181, 1185, 1208, 1225, 1239, 1257, 1283, 1300, 1301, 1331, 1347, 1349, 1354, 1391, 1394, 1400, 1415, 1480, 1484, 1489, 1490, 1502, 1504, 1508, 1519, 2944, 2997, 3019, 3023, 3044, 3046, 3048, 3053, 3059, 3070, 3078, 3093, 3095, 3100, 3127, 3135
Zero-point energy: 151.2 kcal/mol
Entropy at 298.15 K (vibrations below 60 cm^-1 counted as 60): 425.1 J/(mol K)
Rotational constants (GHz): 1.873, 0.622, 0.553

**CO[C@H]1CC[C@H]2SCC[C@@H]2C1, C9H16OS**

27
C9H16OS
H -1.382 2.755 -1.757
H -2.979 2.495 -1.037
C 1.259 1.136 -0.303
H 1.702 -1.925 3.461
H -1.634 -1.552 -0.350
H -1.188 -0.193 -2.389
C 0.284 -1.860 1.791
C 1.388 -0.134 0.517
H -0.636 -2.311 2.165
C 0.574 0.784 -1.626
O -1.714 0.951 -0.767
H -0.043 -1.885 -1.042
H 1.990 -0.855 -0.045
C 0.023 -0.750 0.789
H 0.665 1.864 0.252
H 1.207 0.098 -2.195
H 0.412 -0.728 3.638
C -0.643 -1.132 -0.523
C -2.165 2.015 -1.573
H -2.536 1.649 -2.535
H -0.591 0.015 1.274
H 0.452 1.674 -2.243
H 0.879 -2.646 1.318
C -0.778 0.099 -1.414
S 2.142 0.070 2.160
C 1.078 -1.213 2.927
H 2.236 1.582 -0.494

Harmonic vibrations (cm^-1): 53, 92, 96, 176, 198, 244, 273, 320, 333, 355, 403, 456, 484, 525, 531, 688, 696, 775, 808, 837, 857, 893, 929, 959, 980, 991, 1004, 1062, 1068, 1105, 1110, 1123, 1146, 1163, 1182, 1186, 1199, 1210, 1238, 1256, 1286, 1294, 1310, 1327, 1347, 1360, 1377, 1384, 1393, 1397, 1406, 1474, 1480, 1489, 1491, 1497, 1506, 1507, 1520, 2982, 2998, 3004, 3026, 3030, 3036, 3042, 3045, 3059, 3068, 3087, 3088, 3092, 3095, 3127, 3133
Zero-point energy: 151.2 kcal/mol
Entropy at 298.15 K (vibrations below 60 cm^-1 counted as 60): 426.0 J/(mol K)
Rotational constants (GHz): 1.877, 0.620, 0.551